# Conformers (calculated, gas phase, atoms numbered as in the SMILES, hydrogens last, from a machine-learned potential, ±0.1 kcal/mol)

## C/C=C/C(F)F

conformer: shape, ΔE (kcal/mol)
1: C2-C3-C4-F5 121°, 0.00
2: C2-C3-C4-F5 -6°, 0.80

12
C/C=C/C(F)F conformer 1, 0.00 kcal/mol
C -0.9343 -0.4246 1.6801
C -0.2483 -0.5152 0.3580
C 0.2330 0.5250 -0.3185
C 0.9007 0.3603 -1.6317
F 0.2524 1.0805 -2.5901
F 2.1718 0.8499 -1.5864
H -1.9429 -0.8330 1.6172
H -0.9987 0.6061 2.0209
H -0.3999 -1.0061 2.4314
H -0.1414 -1.5060 -0.0725
H 0.1580 1.5388 0.0549
H 0.9496 -0.6758 -1.9633

12
C/C=C/C(F)F conformer 2, 0.80 kcal/mol
C -0.0005 0.1018 1.9601
C 0.1710 -0.3436 0.5457
C -0.2314 0.3578 -0.5105
C -0.0546 -0.0974 -1.9174
F 0.6704 -1.2422 -1.9847
F 0.6252 0.8496 -2.6273
H -0.5086 1.0622 2.0151
H 0.9680 0.1950 2.4517
H -0.5771 -0.6289 2.5271
H 0.6590 -1.2956 0.3784
H -0.7267 1.3144 -0.3980
H -0.9946 -0.2731 -2.4403

## COCCN=C=O

1: C1-O2-C3-C4 -174°; O2-C3-C4-N5 62°; C3-C4-N5-C6 -46°, 0.00
2: C1-O2-C3-C4 -71°; O2-C3-C4-N5 -53°; C3-C4-N5-C6 42°, 1.14
3: C1-O2-C3-C4 180°; O2-C3-C4-N5 180°; C3-C4-N5-C6 -180°, 1.68
4: C1-O2-C3-C4 -85°; O2-C3-C4-N5 -178°; C3-C4-N5-C6 174°, 3.14

14
COCCN=C=O conformer 1, 0.00 kcal/mol
C -1.5876 0.7891 -1.0066
O -0.3515 0.1578 -0.7558
C -0.3869 -0.6363 0.4031
C 1.0152 -1.1358 0.6575
N 1.9387 -0.0498 0.8947
C 2.1123 0.9956 0.3146
O 2.4014 2.0359 -0.1336
H -2.3773 0.0527 -1.1810
H -1.8784 1.4268 -0.1670
H -1.4629 1.3999 -1.8952
H -0.7354 -0.0463 1.2588
H -1.0635 -1.4891 0.2719
H 1.0197 -1.7786 1.5347
H 1.3561 -1.7219 -0.1960

14
COCCN=C=O conformer 2, 1.14 kcal/mol
C -1.2883 0.7080 -0.9514
O -1.1494 -0.0579 0.2271
C -0.1130 0.3904 1.0660
C 1.2693 0.1143 0.4950
N 1.4391 -1.2747 0.1433
C 0.7018 -2.0660 -0.3961
O 0.1217 -2.9397 -0.9125
H -1.4260 1.7669 -0.7143
H -2.1686 0.3367 -1.4663
H -0.4253 0.6032 -1.6139
H -0.2339 -0.1504 2.0026
H -0.2081 1.4648 1.2626
H 2.0185 0.3726 1.2409
H 1.4621 0.7318 -0.3830

14
COCCN=C=O conformer 3, 1.68 kcal/mol
C 0.5936 -2.4150 0.5536
O -0.1987 -1.4347 -0.0773
C 0.2586 -0.1372 0.2061
C -0.6516 0.8229 -0.5265
N -0.2154 2.1753 -0.2607
C -0.5776 3.2750 -0.5850
O -0.8271 4.3934 -0.8250
H 1.6322 -2.3585 0.2150
H 0.5719 -2.2983 1.6410
H 0.1820 -3.3839 0.2884
H 0.2268 0.0642 1.2829
H 1.2923 -0.0027 -0.1318
H -1.6766 0.6833 -0.1859
H -0.6105 0.6163 -1.5948

14
COCCN=C=O conformer 4, 3.14 kcal/mol
C 0.6651 1.6749 1.4234
O -0.5605 0.9904 1.2733
C -0.4083 -0.3027 0.7380
C -0.3577 -0.2659 -0.7811
N -0.2367 -1.6200 -1.2754
C -0.2487 -2.1471 -2.3563
O -0.2431 -2.7775 -3.3427
H 1.3350 1.1298 2.0937
H 1.1726 1.8284 0.4677
H 0.4365 2.6437 1.8568
H 0.4927 -0.7873 1.1275
H -1.2711 -0.8867 1.0535
H -1.2692 0.1965 -1.1575
H 0.4935 0.3235 -1.1211